**Conformers (computed, gas phase, atoms numbered as in the SMILES, hydrogens last, machine-learned potential, ±0.4 kJ/mol)**

**O=C(N[C@@H]1CC[C@H]1[C@H](c1ccnnn1)C(F)(F)F)c1nnn[nH]1**

conformer	shape	energy above the lowest (kJ/mol)
1	O1-C2-N3-C4 -1°; C2-N3-C4-C5 180°; C6-C7-C8-C9 56°; C7-C8-C9-C10 109°; C7-C8-C15-F16 -65°	0.0
2	O1-C2-N3-C4 -2°; C2-N3-C4-C5 57°; C6-C7-C8-C9 -64°; C7-C8-C9-C10 -68°; C7-C8-C15-F16 174°	1.5
3	O1-C2-N3-C4 3°; C2-N3-C4-C5 -125°; C6-C7-C8-C9 -62°; C7-C8-C9-C10 -78°; C7-C8-C15-F16 -68°	2.7
4	O1-C2-N3-C4 2°; C2-N3-C4-C5 -127°; C6-C7-C8-C9 -62°; C7-C8-C9-C10 152°; C7-C8-C15-F16 178°	4.2
5	O1-C2-N3-C4 -3°; C2-N3-C4-C5 159°; C6-C7-C8-C9 40°; C7-C8-C9-C10 -101°; C7-C8-C15-F16 56°	5.9

**O=C(N[C@@H]1CC[C@@H]1CO)[C@@H]1CCc2nnncc21**

conformer	shape	energy above the lowest (kJ/mol)
1	O1-C2-N3-C4 3°; C2-N3-C4-C5 -80°; C6-C7-C8-O9 -167°; C7-C8-O9-H28 -176°; O1-C2-C10-C11 -75°; hydrogen bond N3-H···O9 1.96 Å	0.0
2	O1-C2-N3-C4 -6°; C2-N3-C4-C5 -178°; C6-C7-C8-O9 177°; C7-C8-O9-H28 66°; O1-C2-C10-C11 121°; hydrogen bond O9-H···O1 1.93 Å	6.0
3	O1-C2-N3-C4 3°; C2-N3-C4-C5 -71°; C6-C7-C8-O9 -169°; C7-C8-O9-H28 -169°; O1-C2-C10-C11 163°; hydrogen bond N3-H···O9 2.05 Å	6.0
4	O1-C2-N3-C4 2°; C2-N3-C4-C5 -129°; C6-C7-C8-O9 -53°; C7-C8-O9-H28 170°; O1-C2-C10-C11 -78°; hydrogen bond N3-H···O9 2.17 Å	6.1
5	O1-C2-N3-C4 -5°; C2-N3-C4-C5 -76°; C6-C7-C8-O9 -49°; C7-C8-O9-H28 174°; O1-C2-C10-C11 -168°; hydrogen bond N3-H···O9 1.96 Å	11.0

**O=C(N[C@@H]1CC[C@H]1CO)[C@@H]1CCc2nnncc21**

conformer	shape	energy above the lowest (kJ/mol)
1	O1-C2-N3-C4 7°; C2-N3-C4-C5 -167°; C6-C7-C8-O9 171°; C7-C8-O9-H28 -70°; O1-C2-C10-C11 54°; hydrogen bond O9-H···O1 1.94 Å	0.0
2	O1-C2-N3-C4 4°; C2-N3-C4-C5 -174°; C6-C7-C8-O9 177°; C7-C8-O9-H28 -62°; O1-C2-C10-C11 22°; hydrogen bond O9-H···O1 1.90 Å	1.8
3	O1-C2-N3-C4 5°; C2-N3-C4-C5 -172°; C6-C7-C8-O9 68°; C7-C8-O9-H28 76°; O1-C2-C10-C11 32°; hydrogen bond O9-H···O1 2.11 Å	4.8
4	O1-C2-N3-C4 5°; C2-N3-C4-C5 -175°; C6-C7-C8-O9 -68°; C7-C8-O9-H28 64°; O1-C2-C10-C11 22°	20.3